Reaction enthalpies from bond strengths (calculated, isolated molecules, 298.15 K, bond dissociation enthalpies in kcal/mol, machine-learned potential, ±0.5 kcal/mol)

C=C(C=CF)CC#N + ammonia (N) → N#CN + C=C(C)C=CF
Broken: C-C in C=C(C=CF)CC#N 108.3, N-H in ammonia (N) 107.2
Formed: C-N in N#CN 116.9, C-H in C=C(C)C=CF 90.8
ΔH = 215.5 - 207.7 = 7.8 kcal/mol

C=C(C=CF)CN + hydrogen sulfide (S) → NS + C=C(C)C=CF
Broken: N-C in C=C(C=CF)CN 73.9, S-H in hydrogen sulfide (S) 90.9
Formed: N-S in NS 66.6, C-H in C=C(C)C=CF 90.8
ΔH = 164.8 - 157.4 = 7.4 kcal/mol

C=C(C=CO)c1ccc(F)cc1 + hydrogen fluoride (F) → Fc1ccc(F)cc1 + C=CC=CO
Broken: C-C in C=C(C=CO)c1ccc(F)cc1 104.3, F-H in hydrogen fluoride (F) 136.3
Formed: C-F in Fc1ccc(F)cc1 126.3, C-H in C=CC=CO 99.2
ΔH = 240.6 - 225.5 = 15.1 kcal/mol